# Enthalpies of isomers, calculated (gas phase, 298.15 K)

## C8H11NO (±0.8 kJ/mol)

isomer	relative enthalpy (kJ/mol)
C=C(CC#N)CO/C=C/C	0
C=C(CC#N)CO/C=C\C	4

## C13H18 (±1 kJ/mol)

isomer	relative enthalpy (kJ/mol)
CC(C)C/C=C/Cc1ccccc1	0
CC(C)C/C=C\Cc1ccccc1	5

## C14H11NO3 (±1.2 kJ/mol)

isomer	relative enthalpy (kJ/mol)
C=C/C=C(\CC(=O)O)C(=O)c1ccc(C#N)cc1	0
C=C/C=C(/CC(=O)O)C(=O)c1ccc(C#N)cc1	3

## C14H22F3NO2Si (±1.3 kJ/mol)

isomer	relative enthalpy (kJ/mol)
Cc1nocc1C[C@@]1([Si](C)(C)C)CCC[C@@H]1OC(F)(F)F	0
Cc1nocc1C[C@@]1([Si](C)(C)C)CCC[C@H]1OC(F)(F)F	5

## C12H13N3O2 (±3 kJ/mol)

isomer	relative enthalpy (kJ/mol)
O=C(Oc1ccnc2[nH]cnc12)C1CCCC1	0
CC(=O)Nc1cc(O)cc2cc(NN)ccc12	58
COc1cnnc(O[C@@H](C)c2ccccc2)n1	169
C[C@@H]1OCC[C@H]1Oc1nnc2ccccc2n1	172

## C17H27FN2O (±1.3 kJ/mol)

isomer	relative enthalpy (kJ/mol)
C[C@@H]1CC[C@@H]2[C@H](CCN[C@@H]3OCC[C@@](C)(F)C[C@]32C#N)C1	0
C[C@@H]1CC[C@@H]2[C@H](CCN[C@H]3OCC[C@](C)(F)C[C@]23C#N)C1	11
C[C@@H]1CC[C@@H]2[C@H](CCN[C@H]3OCC[C@@](C)(F)C[C@]23C#N)C1	12
C[C@@H]1CC[C@H]2[C@@H](CCN[C@H]3OCC[C@](C)(F)C[C@@]32C#N)C1	13

## C12H23NO2Si (±1.1 kJ/mol)

isomer	relative enthalpy (kJ/mol)
C[Si](C)(C)[C@@H]1C[C@@H]2[C@@H](/C=N\O)CCC[C@H]2O1	0
C[Si](C)(C)[C@@H]1C[C@@H]2[C@H](/C=N\O)CCC[C@@H]2O1	1
C[Si](C)(C)[C@@H]1C[C@@H]2[C@H](CCC[C@@H]2/C=N\O)O1	6
C[Si](C)(C)[C@@H]1C[C@@H]2[C@H](CCC[C@@H]2/C=N/O)O1	26

## C7H15ClNOP (±2 kJ/mol)

isomer	relative enthalpy (kJ/mol)
CC(=O)N[C@@H](Cl)CCP(C)C	0
CO/C(CP(C)C)=N/CCCl	113